Calculated enthalpies of isomers of C5H8F2N2 (isolated molecules, 298.15 K, machine-learned potential, ±0.19 kcal/mol)

| isomer | ΔH relative to the lowest isomer listed (kcal/mol) |
| --- | --- |
| NC/C=C/C=N/C(F)F | 0.0 |
| NC/C=C\C=N\C(F)F | 2.4 |
| NC/C=C/C=N\C(F)F | 3.3 |
| NC/C=C\C=N/C(F)F | 6.5 |